Computed electron affinities of radicals (isolated molecules, 298.15 K, ±0.02 eV):

{"radical": "CC(C)(C[N]N)N1CCc2nn(CN)cc21", "anion": "CC(C)(C[N-]N)N1CCc2nn(CN)cc21", "electron_affinity_ev": 0.391}
{"radical": "CC(C)(CN[NH])N1CCc2nn(CN)cc21", "anion": "CC(C)(CN[NH-])N1CCc2nn(CN)cc21", "electron_affinity_ev": 0.489}
{"radical": "[C]#CC(C)CCOC", "anion": "[C-]#CC(C)CCOC", "electron_affinity_ev": 2.968}
{"radical": "NC(=O)c1ccnc([O])c1", "anion": "NC(=O)c1ccnc([O-])c1", "electron_affinity_ev": 3.028}
{"radical": "[NH]C(=O)c1ccnc(O)c1", "anion": "[NH-]C(=O)c1ccnc(O)c1", "electron_affinity_ev": 3.349}